Dissociation curves, calculated (isolated molecules, molecules kept rigid in the shapes that they have in contact, zero with the same shapes far apart, from a machine-learned potential, ±0.4 kJ/mol):

CCCC(F)F and acetaldehyde, CC=O, C···O:

distance (Å): interaction energy (kJ/mol)
- 2.80: -9
- 3.00: -16
- 3.20: -18
- 3.40: -17
- 3.60: -15
- 3.90: -12
- 4.20: -9
- 4.70: -6
- 5.20: -4
- 6.20: -2
- 7.20: -1
- 9.20: 0

ammonia, N and ethylene, C=C, N···C:

- 3.17: -2
- 3.37: -6
- 3.57: -6
- 3.77: -6
- 3.97: -5
- 4.27: -4
- 4.57: -3
- 5.07: -2
- 5.57: -1
- 6.57: 0
- 7.57: 0
- 9.57: 0

hydrosulfide, [SH-] and dimethyl sulfone, CS(C)(=O)=O, S···H:

- 2.18: -75
- 2.38: -85
- 2.58: -87
- 2.78: -85
- 2.98: -81
- 3.28: -74
- 3.58: -65
- 4.08: -52
- 4.58: -42
- 5.58: -29
- 6.58: -20
- 8.58: -12

C[C@@H]1C=N1 and acetic acid, CC(=O)O, N···C:

- 2.84: -9
- 3.04: -16
- 3.24: -17
- 3.44: -16
- 3.64: -15
- 3.94: -11
- 4.24: -9
- 4.74: -5
- 5.24: -4
- 6.24: -2
- 7.24: -1
- 9.24: 0

N[C@@H]1COC1=O and chloroform, ClC(Cl)Cl, C···Cl:

- 3.28: -14
- 3.48: -26
- 3.68: -29
- 3.88: -27
- 4.08: -24
- 4.38: -18
- 4.68: -14
- 5.18: -9
- 5.68: -5
- 6.68: -2
- 7.68: -1
- 9.68: 0

NN1CCCO1 and ethanol, CCO, O···H:

- 1.56: -13
- 1.76: -32
- 1.96: -36
- 2.16: -33
- 2.36: -29
- 2.66: -22
- 2.96: -16
- 3.46: -9
- 3.96: -5
- 4.96: -2
- 5.96: -1
- 7.96: 0